Electron affinities of radicals, calculated (gas phase, 298.15 K, ±0.6 kcal/mol)

radical: anion; electron affinity (kcal/mol)
- C=CCC(=O)C=C[C](O)C(=O)OC: C=CCC(=O)C=C[C-](O)C(=O)OC; 52.1
- C=C[CH]C(=O)C=CC(O)C(=O)OC: C=C[CH-]C(=O)C=CC(O)C(=O)OC; 57.2
- C=CCC(=O)C=CC([O])C(=O)OC: C=CCC(=O)C=CC([O-])C(=O)OC; 68.3